# Enthalpies of isomers, computed (gas phase, 298.15 K)

## C9H19N3O3 (±3 kJ/mol)

{"isomer": "CC(=O)NCNC(=O)[C@H](CCO)N(C)C", "delta_h_relative_to_the_lowest_isomer_listed_kj_per_mol": 0.0}
{"isomer": "C[C@H]1C[C@@H](NNC(N)=O)C[C@@H]1CC(O)O", "delta_h_relative_to_the_lowest_isomer_listed_kj_per_mol": 15.2}
{"isomer": "NN[C@]1([C@H](CO)C(N)=O)CC[C@H](CO)C1", "delta_h_relative_to_the_lowest_isomer_listed_kj_per_mol": 79.0}
{"isomer": "CCOC(=O)[C@H]1NC[C@H](NC)[C@H](OC)N1", "delta_h_relative_to_the_lowest_isomer_listed_kj_per_mol": 112.3}
{"isomer": "CN(C)[C@H]1CO[C@H]2O[C@@H](O)NC[C@@]2(N)C1", "delta_h_relative_to_the_lowest_isomer_listed_kj_per_mol": 118.4}
{"isomer": "COC(=O)[C@H]1N[C@@H](CN)OC[C@@H]1N(C)C", "delta_h_relative_to_the_lowest_isomer_listed_kj_per_mol": 120.5}
{"isomer": "CC(=O)N[C@H]1CCO[C@@H](NNCCO)C1", "delta_h_relative_to_the_lowest_isomer_listed_kj_per_mol": 125.1}
{"isomer": "COC(=O)[C@H]1CN[C@H](NN)C[C@@H]1CCO", "delta_h_relative_to_the_lowest_isomer_listed_kj_per_mol": 130.9}
{"isomer": "CCO[C@H]1[C@H](N)CCC[C@]1(NC)[N+](=O)[O-]", "delta_h_relative_to_the_lowest_isomer_listed_kj_per_mol": 296.1}
{"isomer": "CN(C)[C@H](CO)[C@H]1CCNC[C@@H]1[N+](=O)[O-]", "delta_h_relative_to_the_lowest_isomer_listed_kj_per_mol": 364.4}
{"isomer": "CN(C)CN(C)[C@H]1CC[C@H]([N+](=O)[O-])CO1", "delta_h_relative_to_the_lowest_isomer_listed_kj_per_mol": 384.3}

## C7H10O4S (±0.9 kJ/mol)

{"isomer": "CS(=O)(=O)[C@H](C=O)/C=C\\[C@H]1CO1", "delta_h_relative_to_the_lowest_isomer_listed_kj_per_mol": 0.0}
{"isomer": "CS(=O)(=O)[C@H](C=O)/C=C/[C@@H]1CO1", "delta_h_relative_to_the_lowest_isomer_listed_kj_per_mol": 0.4}
{"isomer": "CS(=O)(=O)[C@H](C=O)/C=C\\[C@@H]1CO1", "delta_h_relative_to_the_lowest_isomer_listed_kj_per_mol": 0.7}
{"isomer": "CS(=O)(=O)[C@H](C=O)/C=C/[C@H]1CO1", "delta_h_relative_to_the_lowest_isomer_listed_kj_per_mol": 0.8}